Calculated positions (Å), relaxed positions (Å), forces (kcal/mol/Å, ±0.2) and work on the way back, half of force times distance (kcal/mol), a distorted molecule. Atoms in the order of the SMILES, hydrogens last

FC(F)[C@H]1CC[C@@H]1[SiH3]

atom x y z x0 y0 z0 Fx Fy Fz work
F1 -2.430 0.756 -0.456 -2.400 0.725 -0.567 26.3 1.7 -23.3 1.7
C2 -1.217 1.483 -0.794 -1.279 1.472 -0.781 -111.2 15.2 0.0 3.4
F3 -1.075 1.558 -2.114 -1.094 1.516 -2.129 3.9 -15.6 -12.0 0.4
C4 -0.170 0.932 -0.080 -0.085 0.853 -0.116 140.8 -72.4 14.5 8.6
C5 -0.284 0.578 1.404 -0.319 0.517 1.375 0.8 -62.3 -38.9 2.5
C6 -0.540 -0.964 1.029 -0.484 -0.974 1.004 90.0 8.1 11.4 2.3
C7 0.098 -0.649 -0.391 0.083 -0.665 -0.415 -52.4 -3.1 -22.0 0.7
Si8 1.872 -1.203 -0.706 1.857 -1.185 -0.655 -12.5 -6.8 64.9 1.7
H9 -1.542 2.419 -0.459 -1.491 2.484 -0.438 0.9 42.2 10.1 1.5
H10 0.784 1.481 -0.281 0.768 1.498 -0.333 -20.9 1.7 -1.2 0.2
H11 0.625 0.713 1.956 0.568 0.706 1.975 6.8 4.9 4.0 -0.2
H12 -1.114 0.970 1.835 -1.174 0.998 1.846 -49.0 33.9 39.7 2.2
H13 -1.538 -1.286 1.025 -1.525 -1.282 0.970 -30.8 -2.0 -4.2 -0.1
H14 0.083 -1.723 1.615 0.075 -1.683 1.614 -20.2 24.1 -11.5 0.6
H15 -0.577 -1.045 -1.240 -0.530 -1.024 -1.242 23.9 14.9 25.0 0.7
H16 2.367 -0.672 -1.898 2.401 -0.640 -1.915 13.7 12.0 -35.4 0.7
H17 2.688 -0.619 0.463 2.659 -0.658 0.473 -8.0 -8.4 -16.8 0.2
H18 1.995 -2.701 -0.615 1.970 -2.657 -0.665 -2.0 11.8 -4.4 0.4

Sum of the work: 27.3 kcal/mol. Energy above the relaxed shape: 27.3 kcal/mol